## Bonds broken and formed (calculated, isolated molecules, 298.15 K, bond dissociation enthalpies in kcal/mol, from a machine-learned potential, ±0.5 kcal/mol)

O=Cc1cc(Cc2ccccc2)no1 + hydrogen chloride, Cl → O=Cc1cc(Cc2ccccc2Cl)no1 + hydrogen, [H][H]; broken C-H in O=Cc1cc(Cc2ccccc2)no1 112.7, Cl-H in hydrogen chloride, Cl 103.0; formed C-Cl in O=Cc1cc(Cc2ccccc2Cl)no1 97.2, H-H in hydrogen, [H][H] 104.1; ΔH 215.7 - 201.3 = 14.4 kcal/mol

O=Cc1cc(F)no1 + hydrogen bromide, Br → O=Cc1cc(Br)no1 + hydrogen fluoride, F; broken C-F in O=Cc1cc(F)no1 127.5, Br-H in hydrogen bromide, Br 87.2; formed C-Br in O=Cc1cc(Br)no1 83.2, F-H in hydrogen fluoride, F 136.3; ΔH 214.7 - 219.5 = -4.8 kcal/mol